Proton affinities, computed (isolated molecules, 298.15 K, ±2 kJ/mol):

CC(=O)N1CCC(C)C1

ion formed,atom,proton affinity (kJ/mol)
CC(=[OH+])N1CCC(C)C1,O,932.6

CN(C)CNCC#N

ion formed,atom,proton affinity (kJ/mol)
C[NH+](C)CNCC#N,N,959.4
CN(C)C[NH2+]CC#N,N,889.3
CN(C)CNCC#[NH+],N,810.1

CN(C)c1cc(O)on1

ion formed,atom,proton affinity (kJ/mol)
CN(C)c1cc(O)o[nH+]1,N,931.5
C[NH+](C)c1cc(O)on1,N,895.9
CN(C)c1cc([OH2+])on1,O,678.9

CCC1C=N1

ion formed,atom,proton affinity (kJ/mol)
CCC1C=[NH+]1,N,834.7

N#CCNC[N+](=O)[O-]

ion formed,atom,proton affinity (kJ/mol)
N#CC[NH2+]C[N+](=O)[O-],N,787.8
[NH+]#CCNC[N+](=O)[O-],N,761.3

CSCSCC(C)(C)C

ion formed,atom,proton affinity (kJ/mol)
CSC[SH+]CC(C)(C)C,S,856.5
C[SH+]CSCC(C)(C)C,S,844.6

O=C(O)CCC1CC1

ion formed,atom,proton affinity (kJ/mol)
OC(=[OH+])CCC1CC1,O,837.8

CC(C)(C#N)CC(N)=O

ion formed,atom,proton affinity (kJ/mol)
CC(C)(C#N)CC(N)=[OH+],O,862.6

C=CC1CCN(S)CC1

ion formed,atom,proton affinity (kJ/mol)
C=CC1CC[NH+](S)CC1,N,906.9
C=CC1CCN([SH2+])CC1,S,806.3

CCC1CC1CO

ion formed,atom,proton affinity (kJ/mol)
CCC1CC1C[OH2+],O,806.4

CC(=O)CC(=O)OCF

ion formed,atom,proton affinity (kJ/mol)
CC(=[OH+])CC(=O)OCF,O,851.4
CC(=O)CC(=[OH+])OCF,O,850.9